## Computed conformers (gas phase, atoms numbered as in the SMILES, hydrogens last, ±0.1 kcal/mol)

### C#CN1[C@@H](C)[C@@H](C)N[C@@]1(C)N(C)C

conformer: shape, energy above the lowest (kcal/mol)
1: N8-C9-N11-C12 59°, 0.00
2: N8-C9-N11-C12 -64°, 0.21
3: N8-C9-N11-C12 55°, 0.41
4: N8-C9-N11-C12 -68°, 0.54
5: N8-C9-N11-C12 58°, 1.76

### C#CN1[C@@H](C)[C@H](C)N[C@@]1(C)N(C)C

1: N8-C9-N11-C12 -66°, 0.00
2: N8-C9-N11-C12 -71°, 0.21
3: N8-C9-N11-C12 -74°, 1.82
4: N8-C9-N11-C12 -68°, 3.91

### C#CN1[C@@H](C)[C@H](C)N[C@]1(C)N(C)C

1: N8-C9-N11-C12 -74°, 0.00
2: N8-C9-N11-C12 63°, 0.11
3: N8-C9-N11-C12 -58°, 0.63
4: N8-C9-N11-C12 -167°, 1.08

### C#CN1[C@@H](F)C[C@H](C(=O)OC)[C@@H]1F

1: C6-C7-C8-O9 2°; C7-C8-O10-C11 178°, 0.00
2: C6-C7-C8-O9 177°; C7-C8-O10-C11 -179°, 1.15
3: C6-C7-C8-O9 -27°; C7-C8-O10-C11 176°, 5.47

### C#CN1[C@H](F)C[C@@H](C(=O)OC)[C@@H]1F

1: C6-C7-C8-O9 3°; C7-C8-O10-C11 -179°, 0.00
2: C6-C7-C8-O9 96°; C7-C8-O10-C11 177°, 0.41
3: C6-C7-C8-O9 109°; C7-C8-O10-C11 179°, 0.43

### C#CN1[C@H](F)C[C@H](C(=O)OC)[C@@H]1F

1: C6-C7-C8-O9 3°; C7-C8-O10-C11 178°, 0.00
2: C6-C7-C8-O9 178°; C7-C8-O10-C11 -178°, 1.12